Heats of reaction (computed, gas phase, 298.15 K, ±2 kJ/mol):

| reaction | reaction enthalpy (kJ/mol) | ΔG (kJ/mol) |
| --- | --- | --- |
| C=CCBC + hydrogen bromide, Br -> CBCCCBr | -69 | -25 |
| C=CCBCF + water, O -> CC(O)CBCF | -51 | -5 |
| C=CCBCSC + hydrogen chloride, Cl -> CSCBCCCCl | -60 | -18 |
| C=CCCBC(=O)O + 1,3-butadiene, C=CC=C -> O=C(O)BCCC1CC=CCC1 | -166 | -102 |